## Electron affinities of radicals (computed, gas phase, 298.15 K, ±0.02 eV)

| radical | anion | electron affinity (eV) |
| --- | --- | --- |
| [O]CC1=CC(=O)C=CC1=O | O=C1C=CC(=O)C(C[O-])=C1 | 2.584 |